**Bond lengths and angles, computed (isolated molecules, atoms numbered as in the SMILES, hydrogens last)**

CC(C)[C@@H]1NCc2c(ncnc2C(F)F)O1

bond: length (Å)
- C1-C2: 1.523
- C2-C3: 1.524
- C2-C4: 1.518
- C4-N5: 1.423
- N5-C6: 1.457
- C6-C7: 1.509
- C7:C8: 1.405
- C8:N9: 1.328
- N9:C10: 1.328
- C10:N11: 1.331
- N11:C12: 1.336
- C12-C13: 1.505
- C13-F14: 1.361
- C13-F15: 1.359
- C8-O16: 1.335
- O16-C4: 1.463
- C12:C7: 1.385
- C1-H17: 1.090
- C1-H18: 1.089
- C1-H19: 1.089
- C2-H20: 1.092
- C3-H21: 1.089
- C3-H22: 1.092
- C3-H23: 1.089
- C4-H24: 1.094
- N5-H25: 1.012
- C6-H26: 1.091
- C6-H27: 1.087
- C10-H28: 1.081
- C13-H29: 1.086

angle: value (degrees)
- C1-C2-C3: 111.4
- C1-C2-C4: 110.2
- C3-C2-C4: 112.0
- C2-C4-N5: 113.9
- C2-C4-O16: 105.7
- N5-C4-O16: 113.0
- C4-N5-C6: 111.1
- N5-C6-C7: 110.8
- C6-C7-C8: 119.6
- C6-C7-C12: 125.7
- C8-C7-C12: 114.6
- C7-C8-N9: 122.8
- C7-C8-O16: 122.4
- N9-C8-O16: 114.9

CC(C)[C@@H]1NS[C@H](Oc2[nH]ccc2C(F)(F)F)[C@@H]1NN

bond: length (Å)
- C1-C2: 1.524
- C2-C3: 1.524
- C2-C4: 1.524
- C4-N5: 1.471
- N5-S6: 1.707
- S6-C7: 1.827
- C7-O8: 1.424
- O8-C9: 1.345
- C9:N10: 1.361
- N10:C11: 1.384
- C11:C12: 1.364
- C12:C13: 1.426
- C13-C14: 1.475
- C14-F15: 1.336
- C14-F16: 1.350
- C14-F17: 1.345
- C7-C18: 1.556
- C18-N19: 1.451
- N19-N20: 1.434
- C18-C4: 1.543
- C13:C9: 1.373
- C1-H21: 1.092
- C1-H22: 1.090
- C1-H23: 1.087
- C2-H24: 1.092
- C3-H25: 1.090
- C3-H26: 1.093
- C3-H27: 1.088
- C4-H28: 1.096
- N5-H29: 1.018
- C7-H30: 1.092
- N10-H31: 1.003
- C11-H32: 1.074
- C12-H33: 1.075
- C18-H34: 1.091
- N19-H35: 1.013
- N20-H36: 1.010
- N20-H37: 1.015

angle: value (degrees)
- C1-C2-C3: 110.5
- C1-C2-C4: 110.3
- C3-C2-C4: 110.4
- C2-C4-N5: 111.9
- C2-C4-C18: 115.1
- N5-C4-C18: 107.4
- C4-N5-S6: 105.7
- N5-S6-C7: 95.6
- S6-C7-O8: 115.4
- S6-C7-C18: 105.6
- O8-C7-C18: 107.7
- C7-O8-C9: 116.8
- O8-C9-N10: 124.9
- O8-C9-C13: 126.6

CC(C)[C@@H]1NS[C@H](Oc2[nH]ccc2C(F)(F)F)[C@H]1NN

bond: length (Å)
- C1-C2: 1.527
- C2-C3: 1.524
- C2-C4: 1.528
- C4-N5: 1.469
- N5-S6: 1.710
- S6-C7: 1.809
- C7-O8: 1.438
- O8-C9: 1.352
- C9:N10: 1.361
- N10:C11: 1.374
- C11:C12: 1.369
- C12:C13: 1.423
- C13-C14: 1.478
- C14-F15: 1.351
- C14-F16: 1.340
- C14-F17: 1.336
- C7-C18: 1.542
- C18-N19: 1.449
- N19-N20: 1.424
- C18-C4: 1.549
- C13:C9: 1.374
- C1-H21: 1.089
- C1-H22: 1.092
- C1-H23: 1.090
- C2-H24: 1.093
- C3-H25: 1.090
- C3-H26: 1.090
- C3-H27: 1.090
- C4-H28: 1.094
- N5-H29: 1.015
- C7-H30: 1.091
- N10-H31: 1.005
- C11-H32: 1.074
- C12-H33: 1.075
- C18-H34: 1.091
- N19-H35: 1.012
- N20-H36: 1.011
- N20-H37: 1.015

angle: value (degrees)
- C1-C2-C3: 110.6
- C1-C2-C4: 112.8
- C3-C2-C4: 110.9
- C2-C4-N5: 112.5
- C2-C4-C18: 113.5
- N5-C4-C18: 109.8
- C4-N5-S6: 105.7
- N5-S6-C7: 92.5
- S6-C7-O8: 112.4
- S6-C7-C18: 104.4
- O8-C7-C18: 106.9
- C7-O8-C9: 114.5
- O8-C9-N10: 122.2
- O8-C9-C13: 129.5

CC(C)[C@@H]1Nc2n[nH]cc2[C@@H]1CCO

bond: length (Å)
- C1-C2: 1.525
- C2-C3: 1.525
- C2-C4: 1.521
- C4-N5: 1.494
- N5-C6: 1.402
- C6:N7: 1.317
- N7:N8: 1.363
- N8:C9: 1.361
- C9:C10: 1.373
- C10-C11: 1.501
- C11-C12: 1.541
- C12-C13: 1.525
- C13-O14: 1.414
- C11-C4: 1.566
- C10:C6: 1.400
- C1-H15: 1.092
- C1-H16: 1.089
- C1-H17: 1.089
- C2-H18: 1.091
- C3-H19: 1.089
- C3-H20: 1.093
- C3-H21: 1.089
- C4-H22: 1.100
- N5-H23: 1.010
- N8-H24: 1.002
- C9-H25: 1.076
- C11-H26: 1.090
- C12-H27: 1.094
- C12-H28: 1.091
- C13-H29: 1.089
- C13-H30: 1.095
- O14-H31: 0.969

angle: value (degrees)
- C1-C2-C3: 110.1
- C1-C2-C4: 109.7
- C3-C2-C4: 110.7
- C2-C4-N5: 113.2
- C2-C4-C11: 117.2
- N5-C4-C11: 104.3
- C4-N5-C6: 103.2
- N5-C6-N7: 133.1
- N5-C6-C10: 112.1
- N7-C6-C10: 114.7
- C6-N7-N8: 101.7
- N7-N8-C9: 113.9
- N8-C9-C10: 105.7
- C9-C10-C11: 147.0

CC(C)[C@@H]1OC(F)(F)C[C@@H](N(C)CC(F)F)[C@H]1F

bond: length (Å)
- C1-C2: 1.524
- C2-C3: 1.527
- C2-C4: 1.532
- C4-O5: 1.441
- O5-C6: 1.360
- C6-F7: 1.344
- C6-F8: 1.373
- C6-C9: 1.510
- C9-C10: 1.528
- C10-N11: 1.462
- N11-C12: 1.459
- N11-C13: 1.453
- C13-C14: 1.509
- C14-F15: 1.364
- C14-F16: 1.358
- C10-C17: 1.515
- C17-F18: 1.397
- C17-C4: 1.519
- C1-H19: 1.087
- C1-H20: 1.092
- C1-H21: 1.089
- C2-H22: 1.091
- C3-H23: 1.092
- C3-H24: 1.089
- C3-H25: 1.089
- C4-H26: 1.091
- C9-H27: 1.088
- C9-H28: 1.089
- C10-H29: 1.090
- C12-H30: 1.085
- C12-H31: 1.097
- C12-H32: 1.088
- C13-H33: 1.097
- C13-H34: 1.090
- C14-H35: 1.088
- C17-H36: 1.087

angle: value (degrees)
- C1-C2-C3: 110.3
- C1-C2-C4: 109.6
- C3-C2-C4: 110.5
- C2-C4-O5: 112.5
- C2-C4-C17: 114.7
- O5-C4-C17: 110.3
- C4-O5-C6: 117.5
- O5-C6-F7: 105.9
- O5-C6-F8: 110.2
- O5-C6-C9: 115.2
- F7-C6-F8: 105.6
- F7-C6-C9: 110.5
- F8-C6-C9: 109.0
- C6-C9-C10: 109.4

CC(C)[C@@H]1OC(F)(F)C[C@H](N(C)CC(F)F)[C@H]1F

bond: length (Å)
- C1-C2: 1.525
- C2-C3: 1.525
- C2-C4: 1.522
- C4-O5: 1.435
- O5-C6: 1.364
- C6-F7: 1.366
- C6-F8: 1.342
- C6-C9: 1.509
- C9-C10: 1.535
- C10-N11: 1.456
- N11-C12: 1.456
- N11-C13: 1.451
- C13-C14: 1.510
- C14-F15: 1.360
- C14-F16: 1.360
- C10-C17: 1.519
- C17-F18: 1.384
- C17-C4: 1.525
- C1-H19: 1.090
- C1-H20: 1.089
- C1-H21: 1.089
- C2-H22: 1.092
- C3-H23: 1.089
- C3-H24: 1.090
- C3-H25: 1.089
- C4-H26: 1.094
- C9-H27: 1.088
- C9-H28: 1.090
- C10-H29: 1.093
- C12-H30: 1.085
- C12-H31: 1.099
- C12-H32: 1.088
- C13-H33: 1.089
- C13-H34: 1.098
- C14-H35: 1.088
- C17-H36: 1.092

angle: value (degrees)
- C1-C2-C3: 110.8
- C1-C2-C4: 112.8
- C3-C2-C4: 109.9
- C2-C4-O5: 107.7
- C2-C4-C17: 114.5
- O5-C4-C17: 109.2
- C4-O5-C6: 113.9
- O5-C6-F7: 109.8
- O5-C6-F8: 106.2
- O5-C6-C9: 113.7
- F7-C6-F8: 106.3
- F7-C6-C9: 109.5
- F8-C6-C9: 111.0
- C6-C9-C10: 110.6